Calculated acidities of O=CC(S)CCF (gas phase, 298.15 K, from a machine-learned potential, ±0.4 kcal/mol)

ion formed: atom, deprotonation enthalpy (kcal/mol)
O=CC([S-])CCF: S, 337.0
O=C[C-](S)CCF: C, 346.2